Bonds broken and formed (computed, isolated molecules, 298.15 K, bond dissociation enthalpies in kcal/mol, machine-learned potential, ±0.5 kcal/mol)

CCCCC[N+](=O)[O-] + CCl (chloromethane) -> CCCCC(C)[N+](=O)[O-] + Cl (hydrogen chloride); broken C-H in CCCCC[N+](=O)[O-] 96.4, C-Cl in CCl (chloromethane) 83.6; formed C-C in CCCCC(C)[N+](=O)[O-] 88.0, H-Cl in Cl (hydrogen chloride) 103.0; ΔH 180.0 - 191.0 = -11.0 kcal/mol

CCC[Si](C)(C)C + OO (hydrogen peroxide) -> C[Si](C)(C)CO + CCO (ethanol); broken C-C in CCC[Si](C)(C)C 85.6, O-O in OO (hydrogen peroxide) 50.1; formed C-O in C[Si](C)(C)CO 87.2, C-O in CCO (ethanol) 93.9; ΔH 135.7 - 181.1 = -45.4 kcal/mol

CN(C)CCCC(N)=O + N (ammonia) -> CN(C)CC(N)CC(N)=O + [H][H] (hydrogen); broken C-H in CN(C)CCCC(N)=O 98.0, N-H in N (ammonia) 107.2; formed C-N in CN(C)CC(N)CC(N)=O 85.0, H-H in [H][H] (hydrogen) 104.1; ΔH 205.2 - 189.1 = 16.1 kcal/mol

CN(C)CCCC=O + N (ammonia) -> CN(C)CCCN + C=O (formaldehyde); broken C-C in CN(C)CCCC=O 84.5, N-H in N (ammonia) 107.2; formed C-N in CN(C)CCCN 86.4, C-H in C=O (formaldehyde) 88.1; ΔH 191.7 - 174.5 = 17.2 kcal/mol

CN(C)CCCCO + [H][H] (hydrogen) -> O (water) + CCCCN(C)C; broken O-C in CN(C)CCCCO 97.7, H-H in [H][H] (hydrogen) 104.1; formed O-H in O (water) 118.6, C-H in CCCCN(C)C 101.2; ΔH 201.8 - 219.8 = -18.0 kcal/mol

CN(C)CCCN(C)C + Cl (hydrogen chloride) -> CN(C)CC(Cl)CN(C)C + [H][H] (hydrogen); broken C-H in CN(C)CCCN(C)C 98.6, Cl-H in Cl (hydrogen chloride) 103.0; formed C-Cl in CN(C)CC(Cl)CN(C)C 83.1, H-H in [H][H] (hydrogen) 104.1; ΔH 201.6 - 187.2 = 14.4 kcal/mol